**Computed reaction enthalpies from bond strengths (gas phase, 298.15 K, bond dissociation enthalpies in kJ/mol, from a machine-learned potential, ±1.8 kJ/mol)**

CSCSSCC(F)F + Cl -> FC(F)CSSCSCCl + [H][H]
Broken: C-H in CSCSSCC(F)F 395.5, Cl-H in Cl 431.1
Formed: C-Cl in FC(F)CSSCSCCl 319.3, H-H in [H][H] 435.4
ΔH = 826.6 - 754.7 = 71.9 kJ/mol

CSSC + F -> CSSCF + [H][H]
Broken: C-H in CSSC 398.3, F-H in F 570.3
Formed: C-F in CSSCF 444.4, H-H in [H][H] 435.4
ΔH = 968.6 - 879.8 = 88.8 kJ/mol

CSSCBr + [H][H] -> SCBr + CS
Broken: S-S in CSSCBr 275.0, H-H in [H][H] 435.4
Formed: S-H in SCBr 365.5, S-H in CS 360.3
ΔH = 710.4 - 725.8 = -15.4 kJ/mol

CSSCC(F)F + F -> CSSCC(F)(F)F + [H][H]
Broken: C-H in CSSCC(F)F 419.7, F-H in F 570.3
Formed: C-F in CSSCC(F)(F)F 524.4, H-H in [H][H] 435.4
ΔH = 990.0 - 959.8 = 30.2 kJ/mol